Calculated torsional energies (isolated molecules, the rest relaxed at each angle, atoms numbered as in the SMILES, hydrogens last, ±0.4 kJ/mol):

C=CC=N:

C1-C2-C3-N4 angle (degrees)	torsional energy (kJ/mol)
0	11
15	12
30	13
45	16
60	21
75	26
90	30
105	29
120	23
135	14
150	7
165	2
180	0
195	2
210	7
225	14
240	23
255	29
270	30
285	26
300	21
315	16
330	13
345	12

C[P@@H]c1ccccc1:

C1-P2-C3-C4 angle (degrees)	torsional energy (kJ/mol)
0	3
15	3
30	3
45	2
60	0
75	0
90	0
105	1
120	2
135	3
150	3
165	2
180	3
195	3
210	3
225	2
240	0
255	0
270	0
285	1
300	2
315	3
330	2
345	2

Fc1ccc(-c2ccn[nH]2)cc1:

C4-C5-C6-C7 angle (degrees)	torsional energy (kJ/mol)
0	2
15	1
30	0
45	1
60	4
75	7
90	8
105	7
120	4
135	1
150	0
165	1
180	2
195	1
210	0
225	1
240	4
255	7
270	8
285	7
300	4
315	1
330	0
345	1